Calculated heats of reaction (isolated molecules, 298.15 K, ±2 to 4 kJ/mol)

{"reaction": "FCOCOCc1ccc(Cl)cc1 + O[N+](=O)[O-] (nitric acid) → O=[N+]([O-])c1cc(Cl)ccc1COCOCF + O (water)", "type": "nitration of the aromatic ring with nitric acid", "reaction_enthalpy_kj_per_mol": -113.0, "delta_g_kj_per_mol": -105.1}
{"reaction": "FCOCOCc1ccc(Cl)cc1 + O[N+](=O)[O-] (nitric acid) → O=[N+]([O-])c1cc(COCOCF)ccc1Cl + O (water)", "type": "nitration of the aromatic ring with nitric acid", "reaction_enthalpy_kj_per_mol": -95.7, "delta_g_kj_per_mol": -89.2}
{"reaction": "N#CCCOCOCB(O)O + C (methane) → CCC#N + COCOCB(O)O", "type": "exchange of groups with methane", "reaction_enthalpy_kj_per_mol": 17.9, "delta_g_kj_per_mol": 6.7}
{"reaction": "N#CCCOCOCB(O)O + C (methane) → CC#N (acetonitrile) + CCOCOCB(O)O", "type": "exchange of groups with methane", "reaction_enthalpy_kj_per_mol": 2.2, "delta_g_kj_per_mol": -5.0}
{"reaction": "N#CCCOCOCCN + C (methane) → CCC#N + COCOCCN", "type": "exchange of groups with methane", "reaction_enthalpy_kj_per_mol": 16.1, "delta_g_kj_per_mol": 2.6}
{"reaction": "N#CCCOCOCCN + O (water) → NCCOCOCCC(N)=O", "type": "addition of water to the C≡N bond", "reaction_enthalpy_kj_per_mol": -75.8, "delta_g_kj_per_mol": -31.1}
{"reaction": "N#Cc1ccc(COCOCC(F)(F)F)cc1 + O[N+](=O)[O-] (nitric acid) → N#Cc1ccc(COCOCC(F)(F)F)cc1[N+](=O)[O-] + O (water)", "type": "nitration of the aromatic ring with nitric acid", "reaction_enthalpy_kj_per_mol": -99.5, "delta_g_kj_per_mol": -90.7}
{"reaction": "N#Cc1ccc(COCOCC(F)(F)F)cc1 + O[N+](=O)[O-] (nitric acid) → N#Cc1ccc(COCOCC(F)(F)F)c([N+](=O)[O-])c1 + O (water)", "type": "nitration of the aromatic ring with nitric acid", "reaction_enthalpy_kj_per_mol": -106.0, "delta_g_kj_per_mol": -98.0}
{"reaction": "N#Cc1ccc(COCOCS)cc1 + C (methane) → C#N (hydrogen cyanide) + Cc1ccc(COCOCS)cc1", "type": "exchange of groups with methane", "reaction_enthalpy_kj_per_mol": 36.2, "delta_g_kj_per_mol": 31.1}
{"reaction": "N#Cc1ccc(COCOCS)cc1 + ClCl (chlorine) → N#Cc1ccc(COCOC(S)Cl)cc1 + Cl (hydrogen chloride)", "type": "chlorination of a saturated carbon", "reaction_enthalpy_kj_per_mol": -119.0, "delta_g_kj_per_mol": -114.9}
{"reaction": "NCOCOCBr + ClCl (chlorine) → NC(Cl)OCOCBr + Cl (hydrogen chloride)", "type": "chlorination of a saturated carbon", "reaction_enthalpy_kj_per_mol": -133.0, "delta_g_kj_per_mol": -128.4}
{"reaction": "NCOCOCBr + N (ammonia) → NCOCOCN + Br (hydrogen bromide)", "type": "exchange of bromine for amino", "reaction_enthalpy_kj_per_mol": 10.9, "delta_g_kj_per_mol": 12.2}